**Calculated bond lengths and angles (gas phase, atoms numbered as in the SMILES, hydrogens last)**

Cc1ccc([C@@H]2CC[C@H]2C=O)cc1:

bond: length (Å)
- C1-C2: 1.502
- C2:C3: 1.392
- C3:C4: 1.391
- C4:C5: 1.393
- C5-C6: 1.496
- C6-C7: 1.549
- C7-C8: 1.543
- C8-C9: 1.535
- C9-C10: 1.493
- C10=O11: 1.209
- C5:C12: 1.397
- C12:C13: 1.388
- C13:C2: 1.396
- C9-C6: 1.567
- C1-H14: 1.091
- C1-H15: 1.088
- C1-H16: 1.089
- C3-H17: 1.083
- C4-H18: 1.083
- C6-H19: 1.092
- C7-H20: 1.087
- C7-H21: 1.089
- C8-H22: 1.088
- C8-H23: 1.086
- C9-H24: 1.092
- C10-H25: 1.106
- C12-H26: 1.083
- C13-H27: 1.083

angle: value (degrees)
- C1-C2-C3: 121.1
- C1-C2-C13: 120.9
- C3-C2-C13: 118.0
- C2-C3-C4: 121.0
- C3-C4-C5: 121.1
- C4-C5-C6: 120.9
- C4-C5-C12: 117.9
- C6-C5-C12: 121.2
- C5-C6-C7: 120.5
- C5-C6-C9: 119.6
- C7-C6-C9: 87.0
- C6-C7-C8: 89.1
- C7-C8-C9: 88.4
- C8-C9-C10: 119.5

Cc1ccc([C@@H]2CC[C@H]2CCl)cc1:

bond: length (Å)
- C1-C2: 1.502
- C2:C3: 1.395
- C3:C4: 1.389
- C4:C5: 1.396
- C5-C6: 1.496
- C6-C7: 1.549
- C7-C8: 1.545
- C8-C9: 1.541
- C9-C10: 1.507
- C10-Cl11: 1.791
- C5:C12: 1.394
- C12:C13: 1.391
- C13:C2: 1.393
- C9-C6: 1.549
- C1-H14: 1.089
- C1-H15: 1.091
- C1-H16: 1.089
- C3-H17: 1.083
- C4-H18: 1.083
- C6-H19: 1.091
- C7-H20: 1.090
- C7-H21: 1.087
- C8-H22: 1.088
- C8-H23: 1.089
- C9-H24: 1.094
- C10-H25: 1.087
- C10-H26: 1.087
- C12-H27: 1.083
- C13-H28: 1.083

angle: value (degrees)
- C1-C2-C3: 121.0
- C1-C2-C13: 121.1
- C3-C2-C13: 118.0
- C2-C3-C4: 121.1
- C3-C4-C5: 121.0
- C4-C5-C6: 121.6
- C4-C5-C12: 117.8
- C6-C5-C12: 120.6
- C5-C6-C7: 121.4
- C5-C6-C9: 119.4
- C7-C6-C9: 87.2
- C6-C7-C8: 88.3
- C7-C8-C9: 87.6
- C8-C9-C10: 121.8

Cc1ccc([C@@H]2CC[C@H]2Cc2ccccc2)cc1:

bond: length (Å)
- C1-C2: 1.503
- C2:C3: 1.395
- C3:C4: 1.388
- C4:C5: 1.397
- C5-C6: 1.497
- C6-C7: 1.549
- C7-C8: 1.544
- C8-C9: 1.543
- C9-C10: 1.520
- C10-C11: 1.506
- C11:C12: 1.393
- C12:C13: 1.392
- C13:C14: 1.389
- C14:C15: 1.392
- C15:C16: 1.388
- C5:C17: 1.393
- C17:C18: 1.391
- C18:C2: 1.392
- C9-C6: 1.553
- C16:C11: 1.396
- C1-H19: 1.089
- C1-H20: 1.089
- C1-H21: 1.091
- C3-H22: 1.083
- C4-H23: 1.083
- C6-H24: 1.094
- C7-H25: 1.088
- C7-H26: 1.089
- C8-H27: 1.088
- C8-H28: 1.091
- C9-H29: 1.093
- C10-H30: 1.093
- C10-H31: 1.093
- C12-H32: 1.083
- C13-H33: 1.081
- C14-H34: 1.081
- C15-H35: 1.081
- C16-H36: 1.083
- C17-H37: 1.083
- C18-H38: 1.083

angle: value (degrees)
- C1-C2-C3: 120.8
- C1-C2-C18: 121.2
- C3-C2-C18: 117.9
- C2-C3-C4: 121.1
- C3-C4-C5: 121.1
- C4-C5-C6: 121.2
- C4-C5-C17: 117.8
- C6-C5-C17: 121.0
- C5-C6-C7: 120.9
- C5-C6-C9: 118.8
- C7-C6-C9: 87.6
- C6-C7-C8: 88.6
- C7-C8-C9: 88.1
- C8-C9-C10: 120.0